# Calculated bond dissociation enthalpies (isolated molecules, 298.15 K, some bonds left out, ±0.02 eV)

## FC(F)(F)c1ccc(Oc2ncon2)cc1

| bond | radicals formed | bond dissociation enthalpy (eV) |
| --- | --- | --- |
| C-O | FC(F)(F)c1cc[c]cc1 + [O]c1ncon1 | 3.687 |
| C-O | [O]c1ccc(C(F)(F)F)cc1 + [c]1ncon1 | 3.849 |
| C-C | F[C](F)F + [c]1ccc(Oc2ncon2)cc1 | 4.804 |
| C-H | FC(F)(F)c1c[c]c(Oc2ncon2)cc1 + [H] (hydrogen atom) | 4.932 |
| C-H | FC(F)(F)c1[c]cc(Oc2ncon2)cc1 + [H] (hydrogen atom) | 4.967 |
| C-H | FC(F)(F)c1ccc(Oc2n[c]on2)cc1 + [H] (hydrogen atom) | 5.171 |
| C-F | [F] (fluorine atom) + F[C](F)c1ccc(Oc2ncon2)cc1 | 5.174 |

## FC(F)(F)c1cccc2c1CCCC2C=Nc1cccnc1

| bond | radicals formed | bond dissociation enthalpy (eV) |
| --- | --- | --- |
| C-H | FC(F)(F)c1cccc2c1CCC[C]2C=Nc1cccnc1 + [H] (hydrogen atom) | 3.325 |
| C-C | FC(F)(F)c1cccc2c1CCC[CH]2 + [CH]=Nc1cccnc1 | 3.340 |
| C-H | FC(F)(F)c1cccc2c1[CH]CCC2C=Nc1cccnc1 + [H] (hydrogen atom) | 3.737 |
| C-N | [N]=CC1CCCc2c1cccc2C(F)(F)F + [c]1cccnc1 | 3.960 |
| C-H | FC(F)(F)c1cccc2c1CCCC2[C]=Nc1cccnc1 + [H] (hydrogen atom) | 4.239 |
| C-H | FC(F)(F)c1cccc2c1CC[CH]C2C=Nc1cccnc1 + [H] (hydrogen atom) | 4.270 |
| C-H | FC(F)(F)c1cccc2c1C[CH]CC2C=Nc1cccnc1 + [H] (hydrogen atom) | 4.284 |
| C-H | FC(F)(F)c1cccc2c1CCCC2C=Nc1[c]nccc1 + [H] (hydrogen atom) | 4.606 |
| C-H | FC(F)(F)c1cccc2c1CCCC2C=Nc1cc[c]nc1 + [H] (hydrogen atom) | 4.681 |
| C-C | F[C](F)F + [c]1cccc2c1CCCC2C=Nc1cccnc1 | 4.732 |
| C-H | FC(F)(F)c1cccc2c1CCCC2C=Nc1[c]ccnc1 + [H] (hydrogen atom) | 4.877 |
| C-H | FC(F)(F)c1cc[c]c2c1CCCC2C=Nc1cccnc1 + [H] (hydrogen atom) | 4.883 |
| C-H | FC(F)(F)c1cccc2c1CCCC2C=Nc1c[c]cnc1 + [H] (hydrogen atom) | 4.901 |
| C-H | FC(F)(F)c1c[c]cc2c1CCCC2C=Nc1cccnc1 + [H] (hydrogen atom) | 4.917 |
| C-H | FC(F)(F)c1[c]ccc2c1CCCC2C=Nc1cccnc1 + [H] (hydrogen atom) | 4.930 |
| C-F | [F] (fluorine atom) + F[C](F)c1cccc2c1CCCC2C=Nc1cccnc1 | 5.221 |

## FC(F)(F)c1ccsn1

| bond | radicals formed | bond dissociation enthalpy (eV) |
| --- | --- | --- |
| C-C | F[C](F)F + [c]1ccsn1 | 4.608 |
| C-H | FC(F)(F)c1c[c]sn1 + [H] (hydrogen atom) | 5.111 |
| C-H | FC(F)(F)c1[c]csn1 + [H] (hydrogen atom) | 5.120 |

## FC(F)(F)c1cn[nH]c1

| bond | radicals formed | bond dissociation enthalpy (eV) |
| --- | --- | --- |
| N-H | FC(F)(F)C1=C[N]N=C1 + [H] (hydrogen atom) | 4.837 |
| C-C | F[C](F)F + [c]1cn[nH]c1 | 5.098 |
| C-H | FC(F)(F)c1[c]n[nH]c1 + [H] (hydrogen atom) | 5.162 |
| C-H | FC(F)(F)c1[c][nH]nc1 + [H] (hydrogen atom) | 5.240 |
| C-F | [F] (fluorine atom) + F[C](F)c1cn[nH]c1 | 5.260 |

## FC(F)(F)c1cnns1

| bond | radicals formed | bond dissociation enthalpy (eV) |
| --- | --- | --- |
| C-C | F[C](F)F + [c]1cnns1 | 4.811 |
| C-F | [F] (fluorine atom) + F[C](F)c1cnns1 | 5.031 |
| C-H | FC(F)(F)c1[c]nns1 + [H] (hydrogen atom) | 5.123 |

## FC(F)(F)c1cnsn1

| bond | radicals formed | bond dissociation enthalpy (eV) |
| --- | --- | --- |
| C-C | F[C](F)F + [c]1cnsn1 | 4.652 |
| C-H | FC(F)(F)c1[c]nsn1 + [H] (hydrogen atom) | 4.986 |
| C-F | [F] (fluorine atom) + F[C](F)c1cnsn1 | 5.161 |